Computed enthalpies of isomers (gas phase, 298.15 K)

C10H15N5O4S (±0.3 kcal/mol)

isomer: relative enthalpy (kcal/mol)
CO[C@]1([C@H](O)c2ccncn2)SCC[C@@]1(NN)[N+](=O)[O-]: 0.0
CO[C@]1([C@@H](O)c2ccncn2)SCC[C@]1(NN)[N+](=O)[O-]: 1.8
CO[C@]1([C@H](O)c2ccncn2)SCC[C@]1(NN)[N+](=O)[O-]: 2.1
CO[C@]1([C@@H](O)c2ccncn2)SCC[C@@]1(NN)[N+](=O)[O-]: 6.1

C5H11BN2O4 (±0.2 kcal/mol)

CN(C)CC(=O)O/N=C\B(O)O: 0.0
CN(C)CC(=O)O/N=C/B(O)O: 1.2

C10H16O3 (±0.6 kcal/mol)

CC(C)(C)[C@H]1CC[C@H](C(=O)O)C1=O: 0.0
CC(=O)C[C@H]1CC[C@@H](CC(=O)O)C1: 2.4
CC(=O)CCC(=O)/C=C(\O)C(C)C: 14.2
CC(=O)C[C@H](C)OC(=O)CC1CC1: 30.3
C1C[C@H]2CC[C@H]3OCOC[C@@H]3[C@H]2O1: 35.3
C=CO[C@H](/C=C/C(C)(C)C)C(=O)O: 40.3
COC(=O)[C@H]1CCC[C@H](C2CC2)O1: 40.9
C#CCC(CCC(C)=O)(OC)OC: 75.9